Conformers, calculated (isolated molecules, atoms numbered as in the SMILES, hydrogens last, ±0.4 kJ/mol)

**Cc1ccc(/C=C/[C@H](S)C=O)cc1**

| conformer | shape | relative energy (kJ/mol) |
| --- | --- | --- |
| 1 | C4-C5-C6-C7 168°; C6-C7-C8-S9 -119°; C7-C8-S9-H22 -174°; C7-C8-C10-O11 -132° | 0.0 |
| 2 | C4-C5-C6-C7 -168°; C6-C7-C8-S9 -109°; C7-C8-S9-H22 -63°; C7-C8-C10-O11 15° | 0.3 |
| 3 | C4-C5-C6-C7 -169°; C6-C7-C8-S9 -120°; C7-C8-S9-H22 -130°; C7-C8-C10-O11 126° | 1.2 |
| 4 | C4-C5-C6-C7 -14°; C6-C7-C8-S9 13°; C7-C8-S9-H22 179°; C7-C8-C10-O11 -121° | 2.1 |
| 5 | C4-C5-C6-C7 -18°; C6-C7-C8-S9 -13°; C7-C8-S9-H22 -62°; C7-C8-C10-O11 7° | 2.5 |

**Cc1ccc(/C=C\[C@H](S)C=O)cc1**

| conformer | shape | relative energy (kJ/mol) |
| --- | --- | --- |
| 1 | C4-C5-C6-C7 143°; C6-C7-C8-S9 -137°; C7-C8-S9-H22 -177°; C7-C8-C10-O11 -123° | 0.0 |
| 2 | C4-C5-C6-C7 144°; C6-C7-C8-S9 -137°; C7-C8-S9-H22 -179°; C7-C8-C10-O11 -124° | 0.0 |
| 3 | C4-C5-C6-C7 42°; C6-C7-C8-S9 -108°; C7-C8-S9-H22 -141°; C7-C8-C10-O11 133° | 2.5 |
| 4 | C4-C5-C6-C7 134°; C6-C7-C8-S9 -125°; C7-C8-S9-H22 -63°; C7-C8-C10-O11 10° | 2.9 |
| 5 | C4-C5-C6-C7 -40°; C6-C7-C8-S9 -134°; C7-C8-S9-H22 41°; C7-C8-C10-O11 -114° | 5.5 |

**Cc1ccc(/C=C\CC=O)cc1**

| conformer | shape | relative energy (kJ/mol) |
| --- | --- | --- |
| 1 | C4-C5-C6-C7 36°; C6-C7-C8-C9 -103°; C7-C8-C9-O10 118° | 0.0 |
| 2 | C4-C5-C6-C7 -145°; C6-C7-C8-C9 -102°; C7-C8-C9-O10 118° | 0.0 |
| 3 | C4-C5-C6-C7 -37°; C6-C7-C8-C9 -146°; C7-C8-C9-O10 -2° | 1.2 |
| 4 | C4-C5-C6-C7 -135°; C6-C7-C8-C9 -105°; C7-C8-C9-O10 7° | 1.7 |
| 5 | C4-C5-C6-C7 -145°; C6-C7-C8-C9 42°; C7-C8-C9-O10 -155° | 5.1 |

**N#C[C@H](C=O)/C=C/B(O)O**

| conformer | shape | relative energy (kJ/mol) |
| --- | --- | --- |
| 1 | C2-C3-C4-O5 1°; C2-C3-C6-C7 3°; C6-C7-B8-O9 -179°; C7-B8-O9-H15 0°; C7-B8-O10-H16 -179° | 0.0 |
| 2 | C2-C3-C4-O5 131°; C2-C3-C6-C7 -135°; C6-C7-B8-O9 -7°; C7-B8-O9-H15 -3°; C7-B8-O10-H16 180° | 6.4 |
| 3 | C2-C3-C4-O5 129°; C2-C3-C6-C7 -134°; C6-C7-B8-O9 2°; C7-B8-O9-H15 -180°; C7-B8-O10-H16 180° | 10.9 |

**N#C[C@H](C=O)/C=C/C(=O)O**

| conformer | shape | relative energy (kJ/mol) |
| --- | --- | --- |
| 1 | C2-C3-C4-O5 143°; C2-C3-C6-C7 6°; C6-C7-C8-O9 0°; C7-C8-O10-H15 180° | 0.0 |
| 2 | C2-C3-C4-O5 -143°; C2-C3-C6-C7 -3°; C6-C7-C8-O9 3°; C7-C8-O10-H15 180° | 1.6 |
| 3 | C2-C3-C4-O5 147°; C2-C3-C6-C7 6°; C6-C7-C8-O9 -180°; C7-C8-O10-H15 -180° | 1.9 |
| 4 | C2-C3-C4-O5 -146°; C2-C3-C6-C7 -5°; C6-C7-C8-O9 -179°; C7-C8-O10-H15 -179° | 3.0 |
| 5 | C2-C3-C4-O5 133°; C2-C3-C6-C7 -133°; C6-C7-C8-O9 1°; C7-C8-O10-H15 -180° | 5.9 |

**N#C[C@H](C=O)/C=C/CCO**

| conformer | shape | relative energy (kJ/mol) |
| --- | --- | --- |
| 1 | C2-C3-C4-O5 -145°; C2-C3-C6-C7 -140°; C6-C7-C8-C9 96°; C7-C8-C9-O10 -63°; C8-C9-O10-H19 63° | 0.0 |
| 2 | C2-C3-C4-O5 -120°; C2-C3-C6-C7 20°; C6-C7-C8-C9 -91°; C7-C8-C9-O10 65°; C8-C9-O10-H19 -63° | 0.1 |
| 3 | C2-C3-C4-O5 139°; C2-C3-C6-C7 8°; C6-C7-C8-C9 -120°; C7-C8-C9-O10 64°; C8-C9-O10-H19 -180° | 2.9 |
| 4 | C2-C3-C4-O5 142°; C2-C3-C6-C7 8°; C6-C7-C8-C9 115°; C7-C8-C9-O10 180°; C8-C9-O10-H19 -67° | 5.3 |
| 5 | C2-C3-C4-O5 144°; C2-C3-C6-C7 6°; C6-C7-C8-C9 122°; C7-C8-C9-O10 60°; C8-C9-O10-H19 71° | 5.7 |